Conformers of CN[C@H](N)[C@H]1CC[C@@](C(C)=O)(C(=O)N[C@@H]2CN2)N1 (calculated, isolated molecules, atoms numbered as in the SMILES, hydrogens last, from a machine-learned potential, ±0.004 eV):

conformer,shape,ΔE (eV)
1,C1-N2-C3-N4 56°; N2-C3-N4-H24 165°; N2-C3-C5-C6 -174°; C7-C8-C9-C10 55°; C7-C8-C12-O13 -52°; hydrogen bond N14-H···N18 2.05 Å; hydrogen bond N18-H···O11 2.14 Å,0.000
2,C1-N2-C3-N4 -73°; N2-C3-N4-H24 -61°; N2-C3-C5-C6 -72°; C7-C8-C9-C10 171°; C7-C8-C12-O13 -85°; hydrogen bond N14-H···N2 2.02 Å,0.065
3,C1-N2-C3-N4 61°; N2-C3-N4-H24 147°; N2-C3-C5-C6 -155°; C7-C8-C9-C10 177°; C7-C8-C12-O13 -84°; hydrogen bond N14-H···N2 2.07 Å,0.086
4,C1-N2-C3-N4 -77°; N2-C3-N4-H24 72°; N2-C3-C5-C6 180°; C7-C8-C9-C10 59°; C7-C8-C12-O13 -23°,0.142
5,C1-N2-C3-N4 -75°; N2-C3-N4-H24 73°; N2-C3-C5-C6 -179°; C7-C8-C9-C10 -79°; C7-C8-C12-O13 -7°,0.162